# Electron affinities of radicals (computed, isolated molecules, 298.15 K, ±2 kJ/mol)

radical	anion	electron affinity (kJ/mol)
CC(=O)C(=O)[CH]C(C)C	CC(=O)C(=O)[CH-]C(C)C	215
CC(=O)C(=O)[CH]C1CCC1	CC(=O)C(=O)[CH-]C1CCC1	216
[CH2]C(=O)C(=O)CC1CCC1	[CH2-]C(=O)C(=O)CC1CCC1	225
[CH2]C(=O)C(=O)CC(C)C	[CH2-]C(=O)C(=O)CC(C)C	226
CC(=O)C(=O)[CH]Br	CC(=O)C(=O)[CH-]Br	251
[CH2]C(=O)C(=O)CBr	[CH2-]C(=O)C(=O)CBr	257
[CH2]C(=O)C(=O)CC(F)F	[CH2-]C(=O)C(=O)CC(F)F	261
CC(=O)C(=O)[CH]C(F)F	CC(=O)C(=O)[CH-]C(F)F	291